**Conformers, computed (gas phase, atoms numbered as in the SMILES, hydrogens last, ±0.4 kJ/mol)**

CC(=O)COCc1ccc(Cl)cc1:

conformer: shape | ΔE (kJ/mol)
1: C1-C2-C4-O5 -23°; C2-C4-O5-C6 172°; C4-O5-C6-C7 -70°; O5-C6-C7-C8 -53° | 0.00
2: C1-C2-C4-O5 1°; C2-C4-O5-C6 -176°; C4-O5-C6-C7 -68°; O5-C6-C7-C8 131° | 0.15
3: C1-C2-C4-O5 -177°; C2-C4-O5-C6 70°; C4-O5-C6-C7 63°; O5-C6-C7-C8 -126° | 1.63
4: C1-C2-C4-O5 -178°; C2-C4-O5-C6 -72°; C4-O5-C6-C7 -64°; O5-C6-C7-C8 131° | 1.75
5: C1-C2-C4-O5 -8°; C2-C4-O5-C6 180°; C4-O5-C6-C7 178°; O5-C6-C7-C8 -20° | 2.19

CC(=O)COCc1ccc([N+](=O)[O-])cc1:

1: C1-C2-C4-O5 6°; C2-C4-O5-C6 -180°; C4-O5-C6-C7 70°; O5-C6-C7-C8 -143°; C9-C10-N11-O12 180° | 0.00
2: C1-C2-C4-O5 -3°; C2-C4-O5-C6 179°; C4-O5-C6-C7 180°; O5-C6-C7-C8 -2°; C9-C10-N11-O12 -180° | 0.01
3: C1-C2-C4-O5 177°; C2-C4-O5-C6 77°; C4-O5-C6-C7 -158°; O5-C6-C7-C8 -120°; C9-C10-N11-O12 -178° | 0.61
4: C1-C2-C4-O5 -179°; C2-C4-O5-C6 71°; C4-O5-C6-C7 67°; O5-C6-C7-C8 -137°; C9-C10-N11-O12 179° | 0.74
5: C1-C2-C4-O5 -174°; C2-C4-O5-C6 -73°; C4-O5-C6-C7 -67°; O5-C6-C7-C8 -47°; C9-C10-N11-O12 0° | 0.75

CC(=O)COCc1ccccc1:

1: C1-C2-C4-O5 -16°; C2-C4-O5-C6 180°; C4-O5-C6-C7 -67°; O5-C6-C7-C8 123° | 0.00
2: C1-C2-C4-O5 -22°; C2-C4-O5-C6 176°; C4-O5-C6-C7 -68°; O5-C6-C7-C8 126° | 0.01
3: C1-C2-C4-O5 180°; C2-C4-O5-C6 71°; C4-O5-C6-C7 63°; O5-C6-C7-C8 51° | 2.77
4: C1-C2-C4-O5 9°; C2-C4-O5-C6 -178°; C4-O5-C6-C7 177°; O5-C6-C7-C8 -41° | 3.05
5: C1-C2-C4-O5 -8°; C2-C4-O5-C6 179°; C4-O5-C6-C7 -179°; O5-C6-C7-C8 -107° | 3.11

CC(=O)NCOCBr:

1: C1-C2-N4-C5 -172°; C2-N4-C5-O6 93°; N4-C5-O6-C7 -66°; C5-O6-C7-Br8 94° | 0.00
2: C1-C2-N4-C5 178°; C2-N4-C5-O6 98°; N4-C5-O6-C7 -81°; C5-O6-C7-Br8 -77° | 2.59
3: C1-C2-N4-C5 -9°; C2-N4-C5-O6 -73°; N4-C5-O6-C7 -54°; C5-O6-C7-Br8 -65° | 6.06
4: C1-C2-N4-C5 -16°; C2-N4-C5-O6 -76°; N4-C5-O6-C7 178°; C5-O6-C7-Br8 -73° | 9.48
5: C1-C2-N4-C5 -15°; C2-N4-C5-O6 -74°; N4-C5-O6-C7 176°; C5-O6-C7-Br8 71° | 11.89

CC(=O)NCOCC#N:

1: C1-C2-N4-C5 172°; C2-N4-C5-O6 -94°; N4-C5-O6-C7 65°; C5-O6-C7-C8 -85° | 0.00
2: C1-C2-N4-C5 -179°; C2-N4-C5-O6 -95°; N4-C5-O6-C7 80°; C5-O6-C7-C8 71° | 8.36
3: C1-C2-N4-C5 179°; C2-N4-C5-O6 -97°; N4-C5-O6-C7 71°; C5-O6-C7-C8 177° | 9.66
4: C1-C2-N4-C5 -175°; C2-N4-C5-O6 -87°; N4-C5-O6-C7 -53°; C5-O6-C7-C8 -54° | 13.59
5: C1-C2-N4-C5 -9°; C2-N4-C5-O6 -72°; N4-C5-O6-C7 -59°; C5-O6-C7-C8 -60° | 15.22

CC(=O)NCOCC(=O)O:

1: C1-C2-N4-C5 168°; C2-N4-C5-O6 -87°; N4-C5-O6-C7 77°; C5-O6-C7-C8 -92°; O6-C7-C8-O9 3° | 0.00
2: C1-C2-N4-C5 -179°; C2-N4-C5-O6 -97°; N4-C5-O6-C7 71°; C5-O6-C7-C8 70°; O6-C7-C8-O9 2° | 4.25
3: C1-C2-N4-C5 175°; C2-N4-C5-O6 -75°; N4-C5-O6-C7 -58°; C5-O6-C7-C8 90°; O6-C7-C8-O9 -161°; hydrogen bond O10-H···O6 2.08 Å | 5.61
4: C1-C2-N4-C5 -172°; C2-N4-C5-O6 98°; N4-C5-O6-C7 110°; C5-O6-C7-C8 -69°; O6-C7-C8-O9 10°; hydrogen bond N4-H···O9 2.16 Å | 8.66
5: C1-C2-N4-C5 -180°; C2-N4-C5-O6 -98°; N4-C5-O6-C7 69°; C5-O6-C7-C8 171°; O6-C7-C8-O9 176°; hydrogen bond O10-H···O6 1.92 Å | 8.80